**Bond lengths and angles (computed, gas phase, atoms numbered as in the SMILES, hydrogens last)**

CCc1cc(C(C)=O)ncc1Oc1ncnc2nccnc12:

bond: length (Å)
- C1-C2: 1.529
- C2-C3: 1.500
- C3:C4: 1.390
- C4:C5: 1.392
- C5-C6: 1.503
- C6-C7: 1.501
- C6=O8: 1.214
- C5:N9: 1.337
- N9:C10: 1.331
- C10:C11: 1.385
- C11-O12: 1.393
- O12-C13: 1.338
- C13:N14: 1.301
- N14:C15: 1.363
- C15:N16: 1.306
- N16:C17: 1.361
- C17:N18: 1.358
- N18:C19: 1.312
- C19:C20: 1.418
- C20:N21: 1.312
- N21:C22: 1.353
- C11:C3: 1.390
- C22:C13: 1.429
- C22:C17: 1.406
- C1-H23: 1.089
- C1-H24: 1.089
- C1-H25: 1.089
- C2-H26: 1.091
- C2-H27: 1.090
- C4-H28: 1.081
- C7-H29: 1.089
- C7-H30: 1.089
- C7-H31: 1.085
- C10-H32: 1.082
- C15-H33: 1.081
- C19-H34: 1.083
- C20-H35: 1.082

angle: value (degrees)
- C1-C2-C3: 112.0
- C2-C3-C4: 122.6
- C2-C3-C11: 121.9
- C4-C3-C11: 115.5
- C3-C4-C5: 119.9
- C4-C5-C6: 119.3
- C4-C5-N9: 123.6
- C6-C5-N9: 117.1
- C5-C6-C7: 117.5
- C5-C6-O8: 119.9
- C7-C6-O8: 122.6
- C5-N9-C10: 117.0
- N9-C10-C11: 122.5
- C10-C11-O12: 118.2

CCc1cc(C(C)C)cc([C@@H](O)CO)c1:

bond: length (Å)
- C1-C2: 1.528
- C2-C3: 1.504
- C3:C4: 1.396
- C4:C5: 1.392
- C5-C6: 1.511
- C6-C7: 1.528
- C6-C8: 1.527
- C5:C9: 1.396
- C9:C10: 1.391
- C10-C11: 1.506
- C11-O12: 1.426
- C11-C13: 1.517
- C13-O14: 1.411
- C10:C15: 1.395
- C15:C3: 1.391
- C1-H16: 1.090
- C1-H17: 1.089
- C1-H18: 1.089
- C2-H19: 1.091
- C2-H20: 1.091
- C4-H21: 1.085
- C6-H22: 1.093
- C7-H23: 1.090
- C7-H24: 1.089
- C7-H25: 1.091
- C8-H26: 1.091
- C8-H27: 1.089
- C8-H28: 1.090
- C9-H29: 1.084
- C11-H30: 1.094
- O12-H31: 0.959
- C13-H32: 1.095
- C13-H33: 1.088
- O14-H34: 0.961
- C15-H35: 1.083

angle: value (degrees)
- C1-C2-C3: 111.6
- C2-C3-C4: 120.5
- C2-C3-C15: 120.7
- C4-C3-C15: 118.7
- C3-C4-C5: 121.8
- C4-C5-C6: 120.7
- C4-C5-C9: 118.3
- C6-C5-C9: 121.0
- C5-C6-C7: 111.3
- C5-C6-C8: 111.5
- C7-C6-C8: 110.7
- C5-C9-C10: 121.0
- C9-C10-C11: 120.0
- C9-C10-C15: 119.5

CCc1cc([C@@H](C=O)CO)c(CSc2ncc(C(C)=O)s2)cc1O:

bond: length (Å)
- C1-C2: 1.528
- C2-C3: 1.502
- C3:C4: 1.389
- C4:C5: 1.398
- C5-C6: 1.514
- C6-C7: 1.513
- C7=O8: 1.211
- C6-C9: 1.530
- C9-O10: 1.411
- C5:C11: 1.401
- C11-C12: 1.502
- C12-S13: 1.821
- S13-C14: 1.742
- C14:N15: 1.309
- N15:C16: 1.368
- C16:C17: 1.367
- C17-C18: 1.469
- C18-C19: 1.507
- C18=O20: 1.216
- C17:S21: 1.726
- C11:C22: 1.396
- C22:C23: 1.386
- C23-O24: 1.365
- C23:C3: 1.397
- S21:C14: 1.728
- C1-H25: 1.089
- C1-H26: 1.089
- C1-H27: 1.088
- C2-H28: 1.090
- C2-H29: 1.090
- C4-H30: 1.084
- C6-H31: 1.096
- C7-H32: 1.102
- C9-H33: 1.088
- C9-H34: 1.093
- O10-H35: 0.962
- C12-H36: 1.088
- C12-H37: 1.085
- C16-H38: 1.079
- C19-H39: 1.089
- C19-H40: 1.090
- C19-H41: 1.085
- C22-H42: 1.085
- O24-H43: 0.960

angle: value (degrees)
- C1-C2-C3: 111.9
- C2-C3-C4: 122.0
- C2-C3-C23: 120.7
- C4-C3-C23: 117.3
- C3-C4-C5: 123.5
- C4-C5-C6: 118.5
- C4-C5-C11: 118.0
- C6-C5-C11: 123.4
- C5-C6-C7: 112.8
- C5-C6-C9: 113.3
- C7-C6-C9: 112.2
- C6-C7-O8: 123.9
- C6-C9-O10: 112.0
- C5-C11-C12: 123.1

CCc1cc(C(F)(F)CNC(F)(F)F)c(SC)cc1Cl:

bond: length (Å)
- C1-C2: 1.528
- C2-C3: 1.501
- C3:C4: 1.394
- C4:C5: 1.390
- C5-C6: 1.511
- C6-F7: 1.358
- C6-F8: 1.364
- C6-C9: 1.519
- C9-N10: 1.455
- N10-C11: 1.396
- C11-F12: 1.332
- C11-F13: 1.331
- C11-F14: 1.353
- C5:C15: 1.408
- C15-S16: 1.766
- S16-C17: 1.797
- C15:C18: 1.394
- C18:C19: 1.389
- C19-Cl20: 1.734
- C19:C3: 1.391
- C1-H21: 1.089
- C1-H22: 1.089
- C1-H23: 1.089
- C2-H24: 1.090
- C2-H25: 1.090
- C4-H26: 1.081
- C9-H27: 1.090
- C9-H28: 1.088
- N10-H29: 1.011
- C17-H30: 1.087
- C17-H31: 1.087
- C17-H32: 1.087
- C18-H33: 1.078

angle: value (degrees)
- C1-C2-C3: 111.8
- C2-C3-C4: 120.7
- C2-C3-C19: 123.2
- C4-C3-C19: 116.1
- C3-C4-C5: 123.0
- C4-C5-C6: 118.1
- C4-C5-C15: 119.6
- C6-C5-C15: 122.2
- C5-C6-F7: 109.6
- C5-C6-F8: 110.3
- C5-C6-C9: 114.7
- F7-C6-F8: 106.0
- F7-C6-C9: 108.6
- F8-C6-C9: 107.3